# Conformers (calculated, gas phase, atoms numbered as in the SMILES, hydrogens last, ±0.4 kJ/mol)

## CP(C)c1ccc(C(N)=O)s1

conformer,shape,relative energy (kJ/mol)
1,C1-P2-C4-C5 -132°; C6-C7-C8-N9 -7°; C7-C8-N9-H20 -171°,0.00
2,C1-P2-C4-C5 50°; C6-C7-C8-N9 180°; C7-C8-N9-H20 177°,4.74
3,C1-P2-C4-C5 53°; C6-C7-C8-N9 169°; C7-C8-N9-H20 -20°,5.74

## CP(C)c1ccc([C@@H]2CO2)s1

conformer,shape,relative energy (kJ/mol)
1,C1-P2-C4-C5 -127°; C6-C7-C8-C9 56°,0.00
2,C1-P2-C4-C5 61°; C6-C7-C8-C9 57°,5.68
3,C1-P2-C4-C5 -6°; C6-C7-C8-C9 56°,5.92
4,C1-P2-C4-C5 126°; C6-C7-C8-C9 -71°,6.08

## CP(C)c1ccc(CC(=O)O)s1

conformer,shape,relative energy (kJ/mol)
1,C1-P2-C4-C5 132°; C6-C7-C8-C9 -104°; C7-C8-C9-O10 3°; C8-C9-O11-H23 -179°,0.00
2,C1-P2-C4-C5 -133°; C6-C7-C8-C9 90°; C7-C8-C9-O10 98°; C8-C9-O11-H23 177°,0.39
3,C1-P2-C4-C5 131°; C6-C7-C8-C9 -62°; C7-C8-C9-O10 93°; C8-C9-O11-H23 177°,0.90
4,C1-P2-C4-C5 0°; C6-C7-C8-C9 -99°; C7-C8-C9-O10 -3°; C8-C9-O11-H23 180°,5.52
5,C1-P2-C4-C5 42°; C6-C7-C8-C9 97°; C7-C8-C9-O10 1°; C8-C9-O11-H23 -180°,5.92